**Calculated conformers (gas phase, atoms numbered as in the SMILES, hydrogens last, machine-learned potential, ±0.4 kJ/mol)**

**O=C[C@H]1CC(=O)N(C=O)C1**

conformer: shape | ΔE (kJ/mol)
1: O1-C2-C3-C4 5°; C5-N7-C8-O9 -176° | 0.0
2: O1-C2-C3-C4 -121°; C5-N7-C8-O9 -176° | 1.2
3: O1-C2-C3-C4 -2°; C5-N7-C8-O9 177° | 2.3
4: O1-C2-C3-C4 120°; C5-N7-C8-O9 -177° | 5.7
5: O1-C2-C3-C4 -124°; C5-N7-C8-O9 -2° | 31.9

17
O=C[C@H]1CC(=O)N(C=O)C1 conformer 1, 0.0 kJ/mol
O 0.931 2.548 -0.565
C 0.232 1.769 -1.161
C 0.423 0.267 -1.156
C 1.529 -0.167 -0.202
C 0.813 -0.457 1.101
O 1.290 -0.603 2.196
N -0.550 -0.553 0.803
C -1.517 -0.863 1.736
O -2.679 -1.005 1.442
C -0.852 -0.402 -0.610
H -0.627 2.123 -1.760
H 0.596 -0.039 -2.188
H 2.014 -1.087 -0.530
H 2.287 0.596 -0.048
H -1.111 -0.957 2.748
H -1.749 0.202 -0.739
H -1.032 -1.374 -1.068

17
O=C[C@H]1CC(=O)N(C=O)C1 conformer 2, 1.2 kJ/mol
O 1.155 0.079 -2.385
C 1.582 -0.445 -1.389
C 0.724 -0.986 -0.264
C 1.081 -0.265 1.043
C 0.056 0.848 1.148
O 0.090 1.809 1.874
N -0.965 0.544 0.255
C -2.107 1.310 0.118
O -3.014 0.996 -0.612
C -0.762 -0.696 -0.480
H 2.670 -0.553 -1.229
H 0.925 -2.055 -0.195
H 2.088 0.147 1.070
H 0.962 -0.912 1.912
H -2.086 2.211 0.739
H -1.002 -0.548 -1.530
H -1.397 -1.484 -0.076

17
O=C[C@H]1CC(=O)N(C=O)C1 conformer 3, 2.3 kJ/mol
O 0.882 -1.063 2.841
C -0.111 -1.095 2.159
C -0.409 -0.113 1.057
C 0.637 0.979 0.878
C 0.607 1.291 -0.601
O 1.056 2.251 -1.171
N -0.045 0.225 -1.228
C -0.201 0.119 -2.594
O -0.721 -0.839 -3.115
C -0.470 -0.822 -0.314
H -0.869 -1.885 2.307
H -1.390 0.324 1.256
H 1.630 0.606 1.136
H 0.457 1.876 1.463
H 0.189 0.989 -3.130
H -1.462 -1.175 -0.580
H 0.219 -1.668 -0.365

17
O=C[C@H]1CC(=O)N(C=O)C1 conformer 4, 5.7 kJ/mol
O -1.451 1.609 -2.470
C -1.151 1.080 -1.430
C 0.238 0.599 -1.099
C 0.762 1.325 0.149
C 0.399 0.425 1.311
O 0.396 0.696 2.484
N 0.072 -0.819 0.772
C -0.261 -1.917 1.539
O -0.494 -2.998 1.055
C 0.189 -0.882 -0.676
H -1.910 0.918 -0.640
H 0.865 0.750 -1.973
H 1.849 1.418 0.125
H 0.349 2.320 0.299
H -0.292 -1.690 2.609
H 1.098 -1.411 -0.964
H -0.659 -1.422 -1.093

**CCCCCCCN**

1: C1-C2-C3-C4 -180°; C2-C3-C4-C5 -180°; C3-C4-C5-C6 180°; C4-C5-C6-C7 -180°; C5-C6-C7-N8 180° | 0.0
2: C1-C2-C3-C4 -180°; C2-C3-C4-C5 -176°; C3-C4-C5-C6 -65°; C4-C5-C6-C7 -176°; C5-C6-C7-N8 180° | 2.2
3: C1-C2-C3-C4 176°; C2-C3-C4-C5 65°; C3-C4-C5-C6 176°; C4-C5-C6-C7 -180°; C5-C6-C7-N8 180° | 2.4
4: C1-C2-C3-C4 -64°; C2-C3-C4-C5 -176°; C3-C4-C5-C6 -180°; C4-C5-C6-C7 -179°; C5-C6-C7-N8 180° | 2.4
5: C1-C2-C3-C4 180°; C2-C3-C4-C5 -176°; C3-C4-C5-C6 -65°; C4-C5-C6-C7 -175°; C5-C6-C7-N8 -178° | 2.5

**CN(c1ncccn1)c1cc[nH]c1C(=O)N[C@H]1CCCC[C@@H]1N**

1: C1-N2-C3-N4 9°; C1-N2-C9-C10 59°; N12-C13-C14-O15 4°; C13-C14-N16-C17 -172°; C14-N16-C17-C18 -65°; N16 on C17 equatorial; N23 on C22 equatorial | 0.0
2: C1-N2-C3-N4 8°; C1-N2-C9-C10 94°; N12-C13-C14-O15 -10°; C13-C14-N16-C17 166°; C14-N16-C17-C18 144°; N16 on C17 equatorial; N23 on C22 equatorial | 2.8
3: C1-N2-C3-N4 169°; C1-N2-C9-C10 -66°; N12-C13-C14-O15 -3°; C13-C14-N16-C17 176°; C14-N16-C17-C18 159°; N16 on C17 axial; N23 on C22 axial | 3.7
4: C1-N2-C3-N4 -172°; C1-N2-C9-C10 89°; N12-C13-C14-O15 0°; C13-C14-N16-C17 -171°; C14-N16-C17-C18 -66°; N16 on C17 equatorial; N23 on C22 equatorial | 13.7
5: C1-N2-C3-N4 172°; C1-N2-C9-C10 -57°; N12-C13-C14-O15 -3°; C13-C14-N16-C17 176°; C14-N16-C17-C18 163°; hydrogen bond N23-H···O15 2.13 Å | 22.2

**CC[C@H]1CCC[C@H](C(C)C)O1**

1: C1-C2-C3-C4 -179°; C6-C7-C8-C9 180°; C2 on C3 axial; C8 on C7 equatorial | 0.0
2: C1-C2-C3-C4 -179°; C6-C7-C8-C9 -64°; C2 on C3 axial; C8 on C7 equatorial | 1.3
3: C1-C2-C3-C4 63°; C6-C7-C8-C9 -176°; C2 on C3 equatorial; C8 on C7 axial | 3.0
4: C1-C2-C3-C4 -63°; C6-C7-C8-C9 -176°; C2 on C3 equatorial; C8 on C7 axial | 4.7
5: C1-C2-C3-C4 67°; C6-C7-C8-C9 65°; C2 on C3 axial; C8 on C7 equatorial | 6.1

**Clc1ccc(/C=N/Cc2ccc(Cl)cc2)cc1**

1: C4-C5-C6-N7 179°; C6-N7-C8-C9 -121°; N7-C8-C9-C10 -49° | 0.0
2: C4-C5-C6-N7 -179°; C6-N7-C8-C9 -119°; N7-C8-C9-C10 -51° | 0.1
3: C4-C5-C6-N7 -179°; C6-N7-C8-C9 -124°; N7-C8-C9-C10 157° | 0.3

**Clc1ccc(/C=N\Cc2ccc(Cl)cc2)cc1**

1: C4-C5-C6-N7 140°; C6-N7-C8-C9 104°; N7-C8-C9-C10 13° | 0.0
2: C4-C5-C6-N7 -137°; C6-N7-C8-C9 -106°; N7-C8-C9-C10 -30° | 0.1
3: C4-C5-C6-N7 -48°; C6-N7-C8-C9 108°; N7-C8-C9-C10 -147° | 0.2
4: C4-C5-C6-N7 -42°; C6-N7-C8-C9 -143°; N7-C8-C9-C10 141° | 2.4
5: C4-C5-C6-N7 -38°; C6-N7-C8-C9 -148°; N7-C8-C9-C10 22° | 3.9